Conformers (computed, gas phase, atoms numbered as in the SMILES, hydrogens last, machine-learned potential, ±0.4 kJ/mol)

c1ncc2c(n1)CCNC2:

conformer: shape, energy above the lowest (kJ/mol)
1: differs in other angles, 0.0
2: differs in other angles, 1.2

O=C(O)[C@H]1CC[C@](Cl)([N+](=O)[O-])[C@@H]1C(=O)O:

1: O1-C2-O3-H16 0°; O1-C2-C4-C5 -100°; C6-C7-N9-O10 -94°; C7-C12-C13-O14 -147°; C12-C13-O15-H23 179°, 0.0
2: O1-C2-O3-H16 -179°; O1-C2-C4-C5 -6°; C6-C7-N9-O10 -101°; C7-C12-C13-O14 -152°; C12-C13-O15-H23 179°; hydrogen bond O3-H···O14 1.87 Å, 1.8
3: O1-C2-O3-H16 0°; O1-C2-C4-C5 -123°; C6-C7-N9-O10 26°; C7-C12-C13-O14 -30°; C12-C13-O15-H23 177°, 4.1
4: O1-C2-O3-H16 0°; O1-C2-C4-C5 12°; C6-C7-N9-O10 -151°; C7-C12-C13-O14 -31°; C12-C13-O15-H23 178°, 5.4
5: O1-C2-O3-H16 -1°; O1-C2-C4-C5 -107°; C6-C7-N9-O10 176°; C7-C12-C13-O14 -106°; C12-C13-O15-H23 -179°, 6.1

O=C(O)[C@H]1CC[C@@](Cl)([N+](=O)[O-])[C@@H]1C(=O)O:

1: O1-C2-O3-H16 0°; O1-C2-C4-C5 -103°; C6-C7-N9-O10 -114°; C7-C12-C13-O14 -128°; C12-C13-O15-H23 -180°, 0.0
2: O1-C2-O3-H16 0°; O1-C2-C4-C5 -103°; C6-C7-N9-O10 -24°; C7-C12-C13-O14 -118°; C12-C13-O15-H23 -5°; hydrogen bond O15-H···O11 1.84 Å, 5.7
3: O1-C2-O3-H16 -1°; O1-C2-C4-C5 13°; C6-C7-N9-O10 115°; C7-C12-C13-O14 -76°; C12-C13-O15-H23 -178°, 6.2
4: O1-C2-O3-H16 -177°; O1-C2-C4-C5 -13°; C6-C7-N9-O10 -41°; C7-C12-C13-O14 -130°; C12-C13-O15-H23 1°; hydrogen bond O3-H···O14 1.85 Å; hydrogen bond O15-H···O11 1.74 Å, 10.6

O=C(O)[C@H]1[C@@H](C(=O)O)CC[C@]1(Cl)[N+](=O)[O-]:

1: O1-C2-O3-H16 -1°; O1-C2-C4-C5 -35°; C4-C5-C6-O7 143°; C5-C6-O8-H19 -178°; C10-C11-N13-O14 31°, 0.0
2: O1-C2-O3-H16 -2°; O1-C2-C4-C5 -33°; C4-C5-C6-O7 145°; C5-C6-O8-H19 -178°; C10-C11-N13-O14 -161°, 0.1
3: O1-C2-O3-H16 -3°; O1-C2-C4-C5 5°; C4-C5-C6-O7 119°; C5-C6-O8-H19 11°; C10-C11-N13-O14 -63°; hydrogen bond O8-H···O1 1.77 Å, 7.8
4: O1-C2-O3-H16 5°; O1-C2-C4-C5 -136°; C4-C5-C6-O7 -1°; C5-C6-O8-H19 -180°; C10-C11-N13-O14 -72°, 9.8
5: O1-C2-O3-H16 -4°; O1-C2-C4-C5 -11°; C4-C5-C6-O7 -131°; C5-C6-O8-H19 -179°; C10-C11-N13-O14 -60°, 14.0

CC(=O)[C@]1(NCc2ccccc2)SC[C@H]([N+](=O)[O-])C[C@@H]1C(C)(C)C:

1: C1-C2-C4-N5 22°; C2-C4-N5-C6 -179°; C4-N5-C6-C7 162°; N5-C6-C7-C8 -105°; C14-C15-N16-O17 -16°; C2 on C4 axial; N5 on C4 equatorial; N16 on C15 equatorial; C21 on C20 equatorial, 0.0
2: C1-C2-C4-N5 21°; C2-C4-N5-C6 -179°; C4-N5-C6-C7 160°; N5-C6-C7-C8 76°; C14-C15-N16-O17 -111°; C2 on C4 axial; N5 on C4 equatorial; N16 on C15 equatorial; C21 on C20 equatorial, 2.6
3: C1-C2-C4-N5 24°; C2-C4-N5-C6 173°; C4-N5-C6-C7 64°; N5-C6-C7-C8 -113°; C14-C15-N16-O17 -15°; C2 on C4 axial; N5 on C4 equatorial; N16 on C15 equatorial; C21 on C20 equatorial, 11.6
4: C1-C2-C4-N5 174°; C2-C4-N5-C6 -170°; C4-N5-C6-C7 168°; N5-C6-C7-C8 -131°; C14-C15-N16-O17 -52°; C2 on C4 axial; N5 on C4 equatorial; N16 on C15 equatorial; C21 on C20 equatorial, 13.7
5: C1-C2-C4-N5 160°; C2-C4-N5-C6 -58°; C4-N5-C6-C7 157°; N5-C6-C7-C8 90°; C14-C15-N16-O17 -6°, 15.4

CC(=O)[C@]1(NCc2ccccc2)SC[C@@H]([N+](=O)[O-])C[C@H]1C(C)(C)C:

1: C1-C2-C4-N5 177°; C2-C4-N5-C6 -68°; C4-N5-C6-C7 -99°; N5-C6-C7-C8 132°; C14-C15-N16-O17 -164°; C2 on C4 equatorial; N5 on C4 axial; N16 on C15 equatorial; C21 on C20 equatorial, 0.0
2: C1-C2-C4-N5 164°; C2-C4-N5-C6 -61°; C4-N5-C6-C7 -107°; N5-C6-C7-C8 -51°; C14-C15-N16-O17 -75°; C2 on C4 equatorial; N5 on C4 axial; N16 on C15 equatorial; C21 on C20 equatorial, 2.5
3: C1-C2-C4-N5 10°; C2-C4-N5-C6 -78°; C4-N5-C6-C7 -172°; N5-C6-C7-C8 -74°; C14-C15-N16-O17 35°; C2 on C4 equatorial; N5 on C4 axial; N16 on C15 equatorial; C21 on C20 equatorial, 2.9
4: C1-C2-C4-N5 23°; C2-C4-N5-C6 -167°; C4-N5-C6-C7 179°; N5-C6-C7-C8 -54°; C14-C15-N16-O17 -41°, 10.1
5: C1-C2-C4-N5 20°; C2-C4-N5-C6 -74°; C4-N5-C6-C7 -99°; N5-C6-C7-C8 134°; C14-C15-N16-O17 -132°; C2 on C4 equatorial; N5 on C4 axial; N16 on C15 equatorial; C21 on C20 equatorial, 12.6